# Conformers (computed, gas phase, atoms numbered as in the SMILES, hydrogens last, ±0.1 kcal/mol)

## CC(C)(C)[C@@]1(CO[C@@H]2CC[C@H](NO)C2)CCCCOO1

conformer,shape,energy above the lowest (kcal/mol)
1,C1-C2-C5-C6 -171°; C2-C5-C6-O7 89°; C5-C6-O7-C8 156°; C6-O7-C8-C9 -167°; C10-C11-N12-O13 -168°; hydrogen bond N12-H···O7 2.30 Å,0.00
2,C1-C2-C5-C6 -75°; C2-C5-C6-O7 173°; C5-C6-O7-C8 173°; C6-O7-C8-C9 -73°; C10-C11-N12-O13 -173°; hydrogen bond N12-H···O7 2.22 Å,0.39
3,C1-C2-C5-C6 40°; C2-C5-C6-O7 59°; C5-C6-O7-C8 171°; C6-O7-C8-C9 -172°; C10-C11-N12-O13 78°,1.29
4,C1-C2-C5-C6 76°; C2-C5-C6-O7 -51°; C5-C6-O7-C8 -179°; C6-O7-C8-C9 -173°; C10-C11-N12-O13 75°,2.68

## CC(C)(C)[C@@]1(CO[C@H]2CC[C@@H](NO)C2)CCCCOO1

conformer,shape,energy above the lowest (kcal/mol)
1,C1-C2-C5-C6 -52°; C2-C5-C6-O7 83°; C5-C6-O7-C8 161°; C6-O7-C8-C9 77°; C10-C11-N12-O13 175°,0.00
2,C1-C2-C5-C6 -50°; C2-C5-C6-O7 -58°; C5-C6-O7-C8 -154°; C6-O7-C8-C9 174°; C10-C11-N12-O13 169°; hydrogen bond N12-H···O7 2.28 Å,0.28
3,C1-C2-C5-C6 41°; C2-C5-C6-O7 60°; C5-C6-O7-C8 177°; C6-O7-C8-C9 80°; C10-C11-N12-O13 -72°,1.87
4,C1-C2-C5-C6 -52°; C2-C5-C6-O7 83°; C5-C6-O7-C8 177°; C6-O7-C8-C9 171°; C10-C11-N12-O13 -75°,2.22
5,C1-C2-C5-C6 159°; C2-C5-C6-O7 58°; C5-C6-O7-C8 171°; C6-O7-C8-C9 172°; C10-C11-N12-O13 51°,3.41

## CC(C)(C)[C@@]1(CO[C@H]2CC[C@H](NO)C2)CCCCOO1

conformer,shape,energy above the lowest (kcal/mol)
1,C1-C2-C5-C6 75°; C2-C5-C6-O7 -48°; C5-C6-O7-C8 -83°; C6-O7-C8-C9 174°; C10-C11-N12-O13 75°,0.00
2,C1-C2-C5-C6 -45°; C2-C5-C6-O7 -49°; C5-C6-O7-C8 -82°; C6-O7-C8-C9 176°; C10-C11-N12-O13 72°,0.06
3,C1-C2-C5-C6 -174°; C2-C5-C6-O7 80°; C5-C6-O7-C8 162°; C6-O7-C8-C9 68°; C10-C11-N12-O13 72°,0.83
4,C1-C2-C5-C6 76°; C2-C5-C6-O7 -53°; C5-C6-O7-C8 -178°; C6-O7-C8-C9 165°; C10-C11-N12-O13 56°,1.03
5,C1-C2-C5-C6 -173°; C2-C5-C6-O7 82°; C5-C6-O7-C8 175°; C6-O7-C8-C9 171°; C10-C11-N12-O13 -53°,1.34

## CC(C)(C)[C@@]1(Cc2ccc(S(N)(=O)=O)[nH]2)CC[C@@H]2CCSC[C@H]2C1

conformer,shape,energy above the lowest (kcal/mol)
1,C1-C2-C5-C6 78°; C2-C5-C6-C7 -64°; C5-C6-C7-C8 113°; C9-C10-S11-N12 85°; C10-S11-N12-H38 64°; C2 on C5 equatorial; C6 on C5 axial; C19 on C18 equatorial; C22 on C23 equatorial; C17 on C18 equatorial; C24 on C23 equatorial,0.00
2,C1-C2-C5-C6 -44°; C2-C5-C6-C7 -65°; C5-C6-C7-C8 -73°; C9-C10-S11-N12 85°; C10-S11-N12-H38 63°; C2 on C5 equatorial; C6 on C5 axial; C19 on C18 equatorial; C22 on C23 equatorial; C17 on C18 equatorial; C24 on C23 equatorial,0.54
3,C1-C2-C5-C6 -42°; C2-C5-C6-C7 -63°; C5-C6-C7-C8 112°; C9-C10-S11-N12 -99°; C10-S11-N12-H38 -141°; C2 on C5 equatorial; C6 on C5 axial; C19 on C18 equatorial; C22 on C23 equatorial; C17 on C18 equatorial; C24 on C23 equatorial,0.70
4,C1-C2-C5-C6 44°; C2-C5-C6-C7 65°; C5-C6-C7-C8 73°; C9-C10-S11-N12 -96°; C10-S11-N12-H38 -135°; C2 on C5 equatorial; C6 on C5 axial; C19 on C18 equatorial; C22 on C23 equatorial; C17 on C18 equatorial; C24 on C23 equatorial,1.03

## CC(C)(C)[C@@]1(Cc2ccc(S(N)(=O)=O)[nH]2)CC[C@H]2CCSC[C@@H]2C1

conformer,shape,energy above the lowest (kcal/mol)
1,C1-C2-C5-C6 167°; C2-C5-C6-C7 167°; C5-C6-C7-C8 86°; C9-C10-S11-N12 83°; C10-S11-N12-H38 64°,0.00
2,C1-C2-C5-C6 -73°; C2-C5-C6-C7 167°; C5-C6-C7-C8 85°; C9-C10-S11-N12 92°; C10-S11-N12-H38 -102°,0.24
3,C1-C2-C5-C6 168°; C2-C5-C6-C7 161°; C5-C6-C7-C8 -102°; C9-C10-S11-N12 79°; C10-S11-N12-H38 -68°,0.52
4,C1-C2-C5-C6 168°; C2-C5-C6-C7 162°; C5-C6-C7-C8 -103°; C9-C10-S11-N12 53°; C10-S11-N12-H38 89°,1.25
5,C1-C2-C5-C6 -167°; C2-C5-C6-C7 108°; C5-C6-C7-C8 106°; C9-C10-S11-N12 96°; C10-S11-N12-H38 136°; C2 on C5 axial; C6 on C5 equatorial; C19 on C18 equatorial; C22 on C23 equatorial; C17 on C18 equatorial; C24 on C23 equatorial,3.32

## CC(C)(C)[C@@]1(Cc2ccccc2)CC[C@@]1(NN)C(F)(F)F

conformer,shape,energy above the lowest (kcal/mol)
1,C1-C2-C5-C6 54°; C2-C5-C6-C7 157°; C5-C6-C7-C8 106°; C14-C15-N16-N17 42°; C15-N16-N17-H43 37°,0.00
2,C1-C2-C5-C6 53°; C2-C5-C6-C7 153°; C5-C6-C7-C8 -79°; C14-C15-N16-N17 42°; C15-N16-N17-H43 -152°,1.23
3,C1-C2-C5-C6 -163°; C2-C5-C6-C7 -49°; C5-C6-C7-C8 -61°; C14-C15-N16-N17 177°; C15-N16-N17-H43 153°,3.37
4,C1-C2-C5-C6 173°; C2-C5-C6-C7 65°; C5-C6-C7-C8 75°; C14-C15-N16-N17 37°; C15-N16-N17-H43 -153°,3.42